**Enthalpies of homolysis, calculated (gas phase, 298.15 K, machine-learned potential, ±2 kJ/mol)**

**Fc1cc(-c2ccccc2)on1**

bond,radicals formed,enthalpy of homolysis (kJ/mol)
C-H,Fc1cc(-c2[c]cccc2)on1 + [H] (hydrogen atom),472.8
C-H,Fc1cc(-c2c[c]ccc2)on1 + [H] (hydrogen atom),473.4
C-H,Fc1cc(-c2cc[c]cc2)on1 + [H] (hydrogen atom),473.5
C-H,Fc1[c]c(-c2ccccc2)on1 + [H] (hydrogen atom),512.4
C-C,Fc1c[c]on1 + [c]1ccccc1 (phenyl radical),531.2
C-F,[F] (fluorine atom) + [c]1cc(-c2ccccc2)on1,534.2

**Fc1cc(C2CC2)no1**

bond,radicals formed,enthalpy of homolysis (kJ/mol)
C-H,Fc1cc([C]2CC2)no1 + [H] (hydrogen atom),428.0
C-H,Fc1cc(C2[CH]C2)no1 + [H] (hydrogen atom),456.3
C-C,Fc1c[c]no1 + [CH]1CC1,498.0
C-H,Fc1[c]c(C2CC2)no1 + [H] (hydrogen atom),511.8
C-F,[F] (fluorine atom) + [c]1cc(C2CC2)no1,540.2

**N#Cc1cc(-c2ccccc2)no1**

bond,radicals formed,enthalpy of homolysis (kJ/mol)
C-H,N#Cc1cc(-c2[c]cccc2)no1 + [H] (hydrogen atom),470.9
C-H,N#Cc1cc(-c2c[c]ccc2)no1 + [H] (hydrogen atom),473.3
C-H,N#Cc1cc(-c2cc[c]cc2)no1 + [H] (hydrogen atom),473.5
C-H,N#Cc1[c]c(-c2ccccc2)no1 + [H] (hydrogen atom),509.5
C-C,N#Cc1c[c]no1 + [c]1ccccc1 (phenyl radical),521.6
C-C,[C]#N + [c]1cc(-c2ccccc2)no1,562.1

**N#Cc1cc(C(=O)O)on1**

bond,radicals formed,enthalpy of homolysis (kJ/mol)
C-C,N#Cc1c[c]on1 + O=[C]O,454.2
C-O,N#Cc1cc([C]=O)on1 + [OH] (hydroxyl radical),461.9
O-H,N#Cc1cc(C([O])=O)on1 + [H] (hydrogen atom),472.1
C-H,N#Cc1[c]c(C(=O)O)on1 + [H] (hydrogen atom),519.4
C-C,[C]#N + O=C(O)c1c[c]no1,553.6

**N#Cc1cc(C(F)(F)F)no1**

bond,radicals formed,enthalpy of homolysis (kJ/mol)
C-C,N#Cc1c[c]no1 + F[C](F)F,457.4
C-H,N#Cc1[c]c(C(F)(F)F)no1 + [H] (hydrogen atom),519.2
C-F,N#Cc1cc([C](F)F)no1 + [F] (fluorine atom),523.8
C-C,[C]#N + FC(F)(F)c1c[c]on1,558.3

**N#Cc1cc(C2CC2)no1**

bond,radicals formed,enthalpy of homolysis (kJ/mol)
C-H,N#Cc1cc([C]2CC2)no1 + [H] (hydrogen atom),427.0
C-H,N#Cc1cc(C2[CH]C2)no1 + [H] (hydrogen atom),455.8
C-C,N#Cc1c[c]no1 + [CH]1CC1,503.3
C-H,N#Cc1[c]c(C2CC2)no1 + [H] (hydrogen atom),508.7
C-C,[C]#N + [c]1cc(C2CC2)no1,560.5